Conformers, computed (isolated molecules, atoms numbered as in the SMILES, hydrogens last, machine-learned potential, ±0.4 kJ/mol)

**OB(O)[C@H]1C[C@@H]2OCCC[C@@H]2S1**

{"conformer": "1", "shape": "H13-O1-B2-O3 179°; O1-B2-O3-H14 -180°; O1-B2-C4-C5 -112°; C5 on C6 axial; S12 on C11 equatorial", "energy_above_the_lowest_kj_per_mol": 0.00}
{"conformer": "2", "shape": "H13-O1-B2-O3 178°; O1-B2-O3-H14 -179°; O1-B2-C4-C5 -86°", "energy_above_the_lowest_kj_per_mol": 1.11}
{"conformer": "3", "shape": "H13-O1-B2-O3 3°; O1-B2-O3-H14 -5°; O1-B2-C4-C5 -19°; C5 on C6 axial; S12 on C11 equatorial", "energy_above_the_lowest_kj_per_mol": 8.68}
{"conformer": "4", "shape": "H13-O1-B2-O3 3°; O1-B2-O3-H14 -2°; O1-B2-C4-C5 -15°", "energy_above_the_lowest_kj_per_mol": 14.22}
{"conformer": "5", "shape": "H13-O1-B2-O3 3°; O1-B2-O3-H14 -5°; O1-B2-C4-C5 -28°", "energy_above_the_lowest_kj_per_mol": 17.83}

**OB(O)[C@H]1C[C@H]2S[C@H](Br)S[C@H]21**

{"conformer": "1", "shape": "H12-O1-B2-O3 1°; O1-B2-O3-H13 180°; O1-B2-C4-C5 84°", "energy_above_the_lowest_kj_per_mol": 0.00}
{"conformer": "2", "shape": "H12-O1-B2-O3 178°; O1-B2-O3-H13 172°; O1-B2-C4-C5 143°", "energy_above_the_lowest_kj_per_mol": 10.79}
{"conformer": "3", "shape": "H12-O1-B2-O3 -5°; O1-B2-O3-H13 3°; O1-B2-C4-C5 168°", "energy_above_the_lowest_kj_per_mol": 12.99}
{"conformer": "4", "shape": "H12-O1-B2-O3 -176°; O1-B2-O3-H13 180°; O1-B2-C4-C5 -126°", "energy_above_the_lowest_kj_per_mol": 13.86}
{"conformer": "5", "shape": "H12-O1-B2-O3 -6°; O1-B2-O3-H13 3°; O1-B2-C4-C5 178°", "energy_above_the_lowest_kj_per_mol": 16.94}

**OB(O)[C@H]1C[C@H]2S[C@@H](Br)S[C@H]21**

{"conformer": "1", "shape": "H12-O1-B2-O3 -179°; O1-B2-O3-H13 -168°; O1-B2-C4-C5 52°", "energy_above_the_lowest_kj_per_mol": 0.00}
{"conformer": "2", "shape": "H12-O1-B2-O3 3°; O1-B2-O3-H13 -4°; O1-B2-C4-C5 13°", "energy_above_the_lowest_kj_per_mol": 3.85}
{"conformer": "3", "shape": "H12-O1-B2-O3 178°; O1-B2-O3-H13 173°; O1-B2-C4-C5 139°", "energy_above_the_lowest_kj_per_mol": 17.10}
{"conformer": "4", "shape": "H12-O1-B2-O3 4°; O1-B2-O3-H13 -7°; O1-B2-C4-C5 1°", "energy_above_the_lowest_kj_per_mol": 23.84}

**OB(O)[C@H]1C[C@H]2S[C@@H](Br)S[C@@H]21**

{"conformer": "1", "shape": "H12-O1-B2-O3 1°; O1-B2-O3-H13 0°; O1-B2-C4-C5 -66°", "energy_above_the_lowest_kj_per_mol": 0.00}
{"conformer": "2", "shape": "H12-O1-B2-O3 1°; O1-B2-O3-H13 0°; O1-B2-C4-C5 -51°", "energy_above_the_lowest_kj_per_mol": 0.08}
{"conformer": "3", "shape": "H12-O1-B2-O3 179°; O1-B2-O3-H13 -180°; O1-B2-C4-C5 54°", "energy_above_the_lowest_kj_per_mol": 0.41}